Computed heats of reaction (gas phase, 298.15 K, ±3 kJ/mol)

reaction: reaction enthalpy (kJ/mol), Gibbs energy of reaction (kJ/mol)
CS(=O)(=O)C1C=CCC1 + Cl (hydrogen chloride) → CS(=O)(=O)C1CCC(Cl)C1: -61, -16
CS(=O)(=O)C1C=CCC1 + Br (hydrogen bromide) → CS(=O)(=O)C1CCC(Br)C1: -69, -23
CS(=O)(=O)C1C=CCC1 + Br (hydrogen bromide) → CS(=O)(=O)C1CCCC1Br: -63, -18
CS(=O)(=O)C1C=CCC1 + O (water) → CS(=O)(=O)C1CCCC1O: -43, 5
CS(=O)(=O)C1CCC=C1C(F)(F)F + ClCl (chlorine) → O=S(=O)(CCl)C1CCC=C1C(F)(F)F + Cl (hydrogen chloride): -95, -91
CS(=O)(=O)C1CCC=C1C(F)(F)F + O (water) → CS(=O)(=O)C1CCC(O)C1C(F)(F)F: -48, 1
CS(=O)(=O)C1CCC=C1C(F)(F)F + BrBr (bromine) → CS(=O)(=O)C1CCC(Br)C1(Br)C(F)(F)F: -71, -18
CS(=O)(=O)C1CCC=C1C(F)(F)F + Br (hydrogen bromide) → CS(=O)(=O)C1CCCC1(Br)C(F)(F)F: -38, 11
CS(=O)(=O)C1CCC=C1C=O + ClCl (chlorine) → O=CC1=CCCC1S(=O)(=O)CCl + Cl (hydrogen chloride): -95, -93
CS(=O)(=O)C1CCC=C1C=O + CO (methanol) → COC(O)C1=CCCC1S(C)(=O)=O: -45, 9
CS(=O)(=O)C1CCC=C1C=O + NO (hydroxylamine) → CS(=O)(=O)C1CCC=C1C=NO + O (water): -56, -49
CS(=O)(=O)C1CCC=C1C=O + [H][H] (hydrogen) → CS(=O)(=O)C1CCCC1C=O: -98, -64
CS(=O)(=O)C1CCC=C1CF + ClCl (chlorine) → CS(=O)(=O)C1(Cl)CCC=C1CF + Cl (hydrogen chloride): -114, -111
CS(=O)(=O)C1CCC=C1CF + [H][H] (hydrogen) → CS(=O)(=O)C1CCCC1CF: -117, -79
CS(=O)(=O)C1CCC=C1CF + Cl (hydrogen chloride) → CS(=O)(=O)C1CCCC1(Cl)CF: -44, 3
CS(=O)(=O)C1CCC=C1CF + Cl (hydrogen chloride) → CS(=O)(=O)C1CCC(Cl)C1CF: -60, -13
CS(=O)C1=CCCC1 + BrBr (bromine) → CS(=O)C1(Br)CCCC1Br: -115, -65
CS(=O)C1=CCCC1 + [H][H] (hydrogen) → CS(=O)C1CCCC1 (methylsulfinylcyclopentane): -120, -82
CS(=O)C1=CCCC1 + ClCl (chlorine) → O=S(CCl)C1=CCCC1 + Cl (hydrogen chloride): -106, -105
CS(=O)C1=CCCC1 + Cl (hydrogen chloride) → CS(=O)C1(Cl)CCCC1: -64, -18
CS(=O)C1=CCCC1C1CO1 + BrBr (bromine) → CS(=O)C1(Br)C(Br)CCC1C1CO1: -105, -55
CS(=O)C1=CCCC1C1CO1 + Cl (hydrogen chloride) → CS(=O)C1(Cl)CCCC1C1CO1: -60, -14
CS(=O)C1=CCCC1C1CO1 + O (water) → CS(=O)C1=CCCC1C(O)CO: -109, -56
CS(=O)C1=CCCC1C1CO1 + O (water) → CS(=O)C1(O)CCCC1C1CO1: -55, -5